**Bonds broken and formed (calculated, gas phase, 298.15 K, bond dissociation enthalpies in kJ/mol, ±2 kJ/mol)**

CS(=O)(=O)NCC=O + OO (hydrogen peroxide) → O=CO (formic acid) + CS(=O)(=O)NCO: ΔH -320 kJ/mol
  broken: C-C in CS(=O)(=O)NCC=O 328, O-O in OO (hydrogen peroxide) 210
  formed: C-O in O=CO (formic acid) 457, C-O in CS(=O)(=O)NCO 401